Electron affinities of radicals, computed (gas phase, 298.15 K, machine-learned potential, ±2 kJ/mol)

radical                       anion                          electron affinity (kJ/mol)
C[Si](C)(C)CC(=O)[CH]C(O)CCl  C[Si](C)(C)CC(=O)[CH-]C(O)CCl  246
[O]CCn1ccnn1                  [O-]CCn1ccnn1                  259
C[Si](C)(C)CC(=O)CC([O])CCl   C[Si](C)(C)CC(=O)CC([O-])CCl   272
C[Si](C)(C)[CH]C(=O)CC(O)CCl  C[Si](C)(C)[CH-]C(=O)CC(O)CCl  278